Proton affinities of CC(=O)OCC(C)N[N+](=O)[O-] (computed, gas phase, 298.15 K, ±0.5 kcal/mol):

ion formed	atom	proton affinity (kcal/mol)
CC(=[OH+])OCC(C)N[N+](=O)[O-]	O	200.8
CC(=O)OCC(C)[NH2+][N+](=O)[O-]	N	199.8